# Calculated geometry and vibrations (isolated molecules, Å, at the energy minimum)

## N=C(CCO)[N+](=O)[O-], C3H6N2O3

Frequencies (harmonic, cm-1): 63, 74, 162, 219, 281, 398, 404, 475, 507, 534, 655, 705, 846, 887, 934, 989, 1013, 1079, 1109, 1219, 1246, 1282, 1368, 1395, 1406, 1438, 1461, 1512, 1621, 1765, 3034, 3062, 3106, 3117, 3450, 3802
Zero-point energy: 278.8 kJ/mol
Entropy at 298.15 K (vibrations below 60 cm^-1 counted as 60): 370.4 J/(mol K)
Rotational constants (GHz): 4.666, 1.245, 1.037

14
C3H6N2O3
O 1.7822 0.1658 -2.0740
H 0.3248 1.1420 2.3738
C 0.0013 -0.3964 -0.6567
C -0.1683 0.4856 1.6607
O -1.4873 0.9635 1.5179
N -1.0562 -1.0561 -0.5294
N 0.7689 -0.5020 -1.9713
H 0.6286 1.5253 -0.0572
H -1.9605 0.3073 0.9981
H -0.1597 -0.5278 2.0700
O 0.3095 -1.2468 -2.8199
H -1.2383 -1.5976 -1.3761
C 0.6080 0.5146 0.3522
H 1.6469 0.2228 0.5119

## CCCCCOC(C)=O, C7H14O2

Frequencies (harmonic, cm-1): 46, 48, 63, 79, 113, 142, 157, 248, 295, 309, 344, 434, 510, 612, 665, 740, 769, 840, 886, 912, 989, 1004, 1040, 1060, 1072, 1087, 1095, 1153, 1207, 1257, 1271, 1286, 1320, 1336, 1348, 1357, 1405, 1412, 1418, 1434, 1481, 1488, 1493, 1497, 1500, 1508, 1511, 1519, 1797, 3011, 3029, 3034, 3039, 3046, 3066, 3070, 3074, 3092, 3108, 3116, 3133, 3141, 3182
Zero-point energy: 536.5 kJ/mol
Entropy at 298.15 K (vibrations below 60 cm^-1 counted as 60): 443.8 J/(mol K)
Rotational constants (GHz): 5.075, 0.535, 0.521

23
C7H14O2
H 1.4447 -2.5187 3.3288
C -0.9817 -0.6505 0.8002
H -0.8456 1.3743 -3.9581
H -0.1001 -2.5567 4.1635
H -0.9306 1.5310 -0.8665
H 0.9854 0.1243 -2.7723
H -1.7566 -1.2405 0.3154
O -0.4495 -1.5165 1.8181
H -1.4310 0.2203 1.2745
H -0.4520 2.8169 -3.0287
C 0.6984 -1.9008 3.8241
H 1.1436 -1.3818 4.6648
C -0.0397 1.8955 -3.4408
H -1.3078 0.0948 -1.7974
C 0.1556 -0.8996 2.8487
O 0.2429 0.2970 2.9567
C 0.5476 1.0265 -2.3386
C 0.0854 -0.2389 -0.1902
C -0.4914 0.6280 -1.3001
H 1.3632 1.5588 -1.8438
H 0.5382 -1.1373 -0.6158
H 0.7122 2.1668 -4.1802
H 0.8686 0.3070 0.3378

## COC(=O)[C@]1(Cl)CN(CN(C)C)CS[C@H]1Nc1cnccn1, C13H20ClN5O2S

Frequencies (harmonic, cm-1): 24, 30, 39, 41, 49, 69, 95, 114, 119, 159, 160, 167, 171, 186, 189, 204, 230, 258, 263, 300, 313, 331, 342, 366, 396, 422, 424, 428, 445, 476, 501, 508, 548, 575, 603, 624, 658, 685, 702, 736, 766, 773, 832, 841, 848, 866, 889, 912, 926, 962, 968, 979, 1011, 1023, 1036, 1066, 1072, 1076, 1086, 1087, 1118, 1150, 1155, 1176, 1185, 1185, 1189, 1221, 1224, 1252, 1262, 1288, 1302, 1316, 1323, 1336, 1343, 1350, 1374, 1388, 1400, 1414, 1427, 1436, 1463, 1469, 1476, 1478, 1488, 1494, 1497, 1502, 1506, 1513, 1515, 1529, 1530, 1594, 1633, 1772, 2958, 2968, 3036, 3040, 3047, 3068, 3069, 3071, 3095, 3104, 3113, 3116, 3121, 3143, 3154, 3156, 3182, 3188, 3206, 3584
Zero-point energy: 895.1 kJ/mol
Entropy at 298.15 K (vibrations below 60 cm^-1 counted as 60): 652.2 J/(mol K)
Rotational constants (GHz): 0.389, 0.155, 0.127

42
C13H20ClN5O2S
H 1.4946 4.5737 -1.3140
C 1.0786 5.6495 1.7203
H 1.2210 -4.1524 1.8142
H -1.3919 -1.8860 -0.8621
C 1.0499 -1.2787 1.3119
N 0.2883 -2.0061 0.3436
H -0.8657 -4.4490 0.4397
H 1.2376 6.5507 2.2941
C -1.9344 0.7998 -0.9645
H -3.5479 2.0866 -3.4025
C 0.2300 1.0163 0.1655
O -2.2082 1.1747 -2.2072
H 0.9251 2.2630 -1.3303
H -4.2785 1.1965 -2.0344
Cl 0.2880 -0.0814 -2.3242
H -0.3688 1.1701 1.0629
H -3.4770 2.7500 -1.7433
N 0.3447 3.3815 1.6098
H 2.7696 -4.0423 0.9405
C -0.5820 0.1116 -0.7751
H 0.5990 -2.7019 -1.5995
C 0.5493 4.5120 2.2977
N 1.1128 -4.2186 -0.3152
H -0.6664 -4.6480 -1.3160
H 0.2798 4.4940 3.3450
C -0.8556 -1.2756 -0.1359
H 1.9133 -5.5833 1.0363
H -1.5292 -1.0792 0.7020
N 1.4216 5.6789 0.4220
H 1.8715 -1.8809 1.6883
O -2.6712 0.9649 -0.0240
C 1.7833 -4.5065 0.9382
N 0.4368 2.2951 -0.4482
H 2.0758 -2.4231 -0.6791
H -0.0999 -5.9086 -0.2164
C -3.4683 1.8482 -2.3491
S 1.8127 0.2595 0.6625
C 1.0544 -2.8071 -0.6174
C 0.6783 3.4128 0.3271
C 1.2234 4.5701 -0.2645
C -0.2020 -4.8324 -0.3473
H 0.4076 -0.9987 2.1488

## C#C[C@H]1C[C@@H]1/C=C/N(C)C, C9H13N

Frequencies (harmonic, cm-1): 43, 83, 90, 146, 185, 195, 239, 251, 284, 321, 386, 432, 477, 493, 524, 604, 617, 658, 797, 808, 856, 892, 910, 939, 975, 1068, 1081, 1082, 1087, 1107, 1125, 1129, 1158, 1176, 1230, 1247, 1327, 1333, 1373, 1381, 1431, 1447, 1473, 1492, 1496, 1498, 1515, 1528, 1708, 2172, 2970, 2977, 3083, 3087, 3129, 3134, 3146, 3154, 3163, 3177, 3178, 3248, 3466
Zero-point energy: 519.0 kJ/mol
Entropy at 298.15 K (vibrations below 60 cm^-1 counted as 60): 431.9 J/(mol K)
Rotational constants (GHz): 4.169, 0.504, 0.474

23
C9H13N
H 0.1945 0.3582 2.4963
H -0.2821 -2.2344 0.9413
H -2.1100 -0.6022 0.6701
C -1.5740 -0.5685 1.6061
H 2.0964 1.6237 -2.9992
C -0.1230 -2.6876 4.1718
C -0.1453 -0.1271 1.5898
H 1.9796 0.0484 -2.1846
C -0.1417 0.9036 -0.6651
H -0.0838 1.9251 -3.7975
C -0.4785 -1.5958 1.7906
H -1.4646 1.5628 -2.7581
N 0.3967 1.4138 -1.8353
H 0.0194 -3.1242 5.1282
H -0.4626 0.2414 -3.3857
C 1.7898 1.1255 -2.0822
H -1.2098 1.0660 -0.5765
H 2.3972 1.5053 -1.2632
H -2.1681 -0.3321 2.4748
C -0.4462 1.2711 -3.0065
C -0.2850 -2.1973 3.0811
H 1.5838 0.1260 0.2682
C 0.5175 0.2982 0.3355